# Conformers (computed, gas phase, atoms numbered as in the SMILES, hydrogens last, machine-learned potential, ±0.1 kcal/mol)

## C#C[C@H]1[C@@H](C)[C@]2(NN)N[C@@](O)([C@@H](O)C(C)C)C[C@@]12N(C)C

conformer,shape,relative energy (kcal/mol)
1,C4-C6-N7-N8 -89°; C6-N7-N8-H29 -102°; N9-C10-O11-H32 -63°; N9-C10-C12-O13 45°; C10-C12-O13-H34 179°; hydrogen bond N7-H···O13 2.14 Å; hydrogen bond N8-H···O13 2.27 Å; hydrogen bond O11-H···N19 1.93 Å,0.00
2,C4-C6-N7-N8 -92°; C6-N7-N8-H29 -102°; N9-C10-O11-H32 -64°; N9-C10-C12-O13 166°; C10-C12-O13-H34 57°; hydrogen bond O11-H···N19 2.02 Å,0.69
3,C4-C6-N7-N8 -86°; C6-N7-N8-H29 -140°; N9-C10-O11-H32 13°; N9-C10-C12-O13 51°; C10-C12-O13-H34 19°,2.90
4,C4-C6-N7-N8 -86°; C6-N7-N8-H29 164°; N9-C10-O11-H32 -73°; N9-C10-C12-O13 51°; C10-C12-O13-H34 -178°; hydrogen bond N7-H···O13 2.01 Å; hydrogen bond O11-H···N19 1.88 Å,3.41
5,C4-C6-N7-N8 -90°; C6-N7-N8-H29 -152°; N9-C10-O11-H32 12°; N9-C10-C12-O13 172°; C10-C12-O13-H34 58°,4.48

## C#C[C@H]1[C@H](CCO)CCC[C@@H]1C

conformer,shape,relative energy (kcal/mol)
1,C3-C4-C5-C6 176°; C4-C5-C6-O7 -56°; C5-C6-O7-H20 -59°; C2 on C3 equatorial; C5 on C4 equatorial; C12 on C11 equatorial,0.00
2,C3-C4-C5-C6 -64°; C4-C5-C6-O7 64°; C5-C6-O7-H20 44°; C2 on C3 equatorial; C5 on C4 equatorial; C12 on C11 equatorial,0.10
3,C3-C4-C5-C6 180°; C4-C5-C6-O7 -56°; C5-C6-O7-H20 -177°; C2 on C3 equatorial; C5 on C4 equatorial; C12 on C11 equatorial,0.26
4,C3-C4-C5-C6 61°; C4-C5-C6-O7 53°; C5-C6-O7-H20 -81°; C2 on C3 equatorial; C5 on C4 equatorial; C12 on C11 equatorial,0.33
5,C3-C4-C5-C6 179°; C4-C5-C6-O7 -61°; C5-C6-O7-H20 63°; C2 on C3 equatorial; C5 on C4 equatorial; C12 on C11 equatorial,0.76

## C#C[C@H]1[C@@H](CCO)CCC[C@H]1C

conformer,shape,relative energy (kcal/mol)
1,C3-C4-C5-C6 -53°; C4-C5-C6-O7 -55°; C5-C6-O7-H20 -177°; C2 on C3 axial; C5 on C4 equatorial; C12 on C11 equatorial,0.00
2,C3-C4-C5-C6 -57°; C4-C5-C6-O7 -171°; C5-C6-O7-H20 -175°; C2 on C3 axial; C5 on C4 equatorial; C12 on C11 equatorial,1.15
3,C3-C4-C5-C6 75°; C4-C5-C6-O7 173°; C5-C6-O7-H20 176°; C2 on C3 axial; C5 on C4 equatorial; C12 on C11 equatorial,3.46
4,C3-C4-C5-C6 86°; C4-C5-C6-O7 179°; C5-C6-O7-H20 66°; C2 on C3 axial; C5 on C4 equatorial; C12 on C11 equatorial,3.60
5,C3-C4-C5-C6 88°; C4-C5-C6-O7 77°; C5-C6-O7-H20 63°; C2 on C3 axial; C5 on C4 equatorial; C12 on C11 equatorial,4.39

## C#C[C@H]1[C@@H](CCO)CCC[C@@H]1C

conformer,shape,relative energy (kcal/mol)
1,C3-C4-C5-C6 -62°; C4-C5-C6-O7 68°; C5-C6-O7-H20 43°; C2 on C3 axial; C5 on C4 equatorial; C12 on C11 axial,0.00
2,C3-C4-C5-C6 -171°; C4-C5-C6-O7 59°; C5-C6-O7-H20 178°; C2 on C3 axial; C5 on C4 equatorial; C12 on C11 axial,0.10
3,C3-C4-C5-C6 179°; C4-C5-C6-O7 55°; C5-C6-O7-H20 177°; C2 on C3 equatorial; C5 on C4 axial; C12 on C11 equatorial,0.42
4,C3-C4-C5-C6 -175°; C4-C5-C6-O7 -81°; C5-C6-O7-H20 -178°; C2 on C3 equatorial; C5 on C4 axial; C12 on C11 equatorial,0.81
5,C3-C4-C5-C6 -180°; C4-C5-C6-O7 59°; C5-C6-O7-H20 -66°; C2 on C3 equatorial; C5 on C4 axial; C12 on C11 equatorial,0.83

## C#C[C@H]1[C@H](C)COC[C@@H]1Sc1cccnc1

conformer,shape,relative energy (kcal/mol)
1,C8-C9-S10-C11 -72°; C9-S10-C11-C12 -90°; C2 on C3 equatorial; C5 on C4 equatorial; S10 on C9 equatorial,0.00
2,C8-C9-S10-C11 -69°; C9-S10-C11-C12 95°; C2 on C3 equatorial; C5 on C4 equatorial; S10 on C9 equatorial,0.26
3,C8-C9-S10-C11 72°; C9-S10-C11-C12 68°; C2 on C3 equatorial; C5 on C4 equatorial; S10 on C9 equatorial,0.95
4,C8-C9-S10-C11 72°; C9-S10-C11-C12 -110°; C2 on C3 equatorial; C5 on C4 equatorial; S10 on C9 equatorial,1.07
5,C8-C9-S10-C11 143°; C9-S10-C11-C12 -62°; C2 on C3 equatorial; C5 on C4 equatorial; S10 on C9 equatorial,1.19

## C#C[C@H]1[C@H](/C=N/O)CN[C@@](CN)(OCc2csc(F)c2)[C@@H]1NO

conformer,shape,relative energy (kcal/mol)
1,C3-C4-C5-N6 -118°; C5-N6-O7-H28 180°; N9-C10-C11-N12 -58°; C10-C11-N12-H34 154°; N9-C10-O13-C14 -56°; hydrogen bond N12-H···O23 2.22 Å,0.00
2,C3-C4-C5-N6 -124°; C5-N6-O7-H28 180°; N9-C10-C11-N12 169°; C10-C11-N12-H34 -171°; N9-C10-O13-C14 -72°; C2 on C3 equatorial; C5 on C4 equatorial; C11 on C10 axial; O13 on C10 equatorial; N22 on C21 equatorial,0.99
3,C3-C4-C5-N6 -63°; C5-N6-O7-H28 -179°; N9-C10-C11-N12 164°; C10-C11-N12-H34 -58°; N9-C10-O13-C14 45°; C2 on C3 equatorial; C5 on C4 equatorial; C11 on C10 axial; O13 on C10 equatorial; N22 on C21 equatorial; hydrogen bond O23-H···O13 2.23 Å,1.55
4,C3-C4-C5-N6 129°; C5-N6-O7-H28 179°; N9-C10-C11-N12 -53°; C10-C11-N12-H34 58°; N9-C10-O13-C14 -173°; hydrogen bond O23-H···N12 1.85 Å,1.70
5,C3-C4-C5-N6 -127°; C5-N6-O7-H28 -180°; N9-C10-C11-N12 -61°; C10-C11-N12-H34 90°; N9-C10-O13-C14 61°; C2 on C3 equatorial; C5 on C4 equatorial; C11 on C10 axial; O13 on C10 equatorial; N22 on C21 equatorial,3.18